**Conformers (calculated, gas phase, atoms numbered as in the SMILES, hydrogens last, ±0.004 eV)**

NS(=O)(=O)[C@@H]1C[C@H](CN[C@@]23CCC[C@@]24CCCN[C@@H]4SCC3)CN1

conformer: shape | energy above the lowest (eV)
1: H25-N1-S2-O3 22°; N1-S2-C5-C6 178°; C6-C7-C8-N9 180°; C7-C8-N9-C10 -174°; C8-N9-C10-C11 63°; N9 on C10 axial; C11 on C10 equatorial; C13 on C14 axial; C15 on C14 equatorial; N18 on C19 equatorial; C13 on C14 axial; C10 on C14 equatorial; S20 on C19 equatorial | 0.000
2: H25-N1-S2-O3 59°; N1-S2-C5-C6 173°; C6-C7-C8-N9 -177°; C7-C8-N9-C10 -62°; C8-N9-C10-C11 79°; N9 on C10 axial; C11 on C10 equatorial; C13 on C14 axial; C15 on C14 equatorial; N18 on C19 equatorial; C13 on C14 axial; C10 on C14 equatorial; S20 on C19 equatorial | 0.053
3: H25-N1-S2-O3 -7°; N1-S2-C5-C6 -59°; C6-C7-C8-N9 64°; C7-C8-N9-C10 -168°; C8-N9-C10-C11 67°; N9 on C10 axial; C11 on C10 equatorial; C13 on C14 axial; C15 on C14 equatorial; N18 on C19 equatorial; C13 on C14 axial; C10 on C14 equatorial; S20 on C19 equatorial | 0.091
4: H25-N1-S2-O3 -4°; N1-S2-C5-C6 -65°; C6-C7-C8-N9 -177°; C7-C8-N9-C10 -63°; C8-N9-C10-C11 78°; N9 on C10 axial; C11 on C10 equatorial; C13 on C14 axial; C15 on C14 equatorial; N18 on C19 equatorial; C13 on C14 axial; C10 on C14 equatorial; S20 on C19 equatorial | 0.146
5: H25-N1-S2-O3 -4°; N1-S2-C5-C6 -60°; C6-C7-C8-N9 58°; C7-C8-N9-C10 69°; C8-N9-C10-C11 38°; N9 on C10 axial; C11 on C10 equatorial; C13 on C14 axial; C15 on C14 equatorial; N18 on C19 equatorial; C13 on C14 axial; C10 on C14 equatorial; S20 on C19 equatorial | 0.210

NS(=O)(=O)[C@@H]1C[C@H](CN[C@@]23CCC[C@@]24CCCN[C@H]4SCC3)CN1

1: H25-N1-S2-O3 -41°; N1-S2-C5-C6 173°; C6-C7-C8-N9 -177°; C7-C8-N9-C10 -113°; C8-N9-C10-C11 -39°; N9 on C10 equatorial; C11 on C10 axial; C13 on C14 equatorial; C15 on C14 axial; N18 on C19 equatorial; C13 on C14 axial; C10 on C14 equatorial; S20 on C19 axial | 0.000
2: H25-N1-S2-O3 -5°; N1-S2-C5-C6 171°; C6-C7-C8-N9 -70°; C7-C8-N9-C10 -177°; C8-N9-C10-C11 74° | 0.017
3: H25-N1-S2-O3 8°; N1-S2-C5-C6 47°; C6-C7-C8-N9 58°; C7-C8-N9-C10 -165°; C8-N9-C10-C11 72° | 0.036
4: H25-N1-S2-O3 8°; N1-S2-C5-C6 51°; C6-C7-C8-N9 178°; C7-C8-N9-C10 -178°; C8-N9-C10-C11 72° | 0.067
5: H25-N1-S2-O3 2°; N1-S2-C5-C6 -58°; C6-C7-C8-N9 -179°; C7-C8-N9-C10 169°; C8-N9-C10-C11 -5° | 0.172

CCCNC(=O)CF

1: C1-C2-C3-N4 -179°; C2-C3-N4-C5 86°; C3-N4-C5-O6 3°; N4-C5-C7-F8 1° | 0.000
2: C1-C2-C3-N4 -63°; C2-C3-N4-C5 104°; C3-N4-C5-O6 1°; N4-C5-C7-F8 1° | 0.001
3: C1-C2-C3-N4 -63°; C2-C3-N4-C5 -84°; C3-N4-C5-O6 -2°; N4-C5-C7-F8 -2° | 0.003
4: C1-C2-C3-N4 179°; C2-C3-N4-C5 173°; C3-N4-C5-O6 -1°; N4-C5-C7-F8 0° | 0.031